Geometry and vibrations (calculated, isolated molecules, Å, at the energy minimum)

**C[Si](C)(C)[C@@H]1COC(=O)[C@H]1S, C7H14O2SSi**

25
C[Si](C)(C)[C@@H]1COC(=O)[C@H]1S
H 1.274 1.335 -2.012
H -0.044 2.953 1.805
C 0.562 -1.675 -2.423
C 0.655 -0.189 -0.555
H 1.477 2.474 1.056
H -0.462 0.963 -2.049
H 1.331 -0.264 2.622
H 0.681 -3.831 -0.948
C 0.251 -0.239 2.476
H -2.422 -0.427 0.618
S 0.755 -2.929 0.041
H 1.720 -0.298 -0.324
Si -0.200 0.653 0.904
H -2.342 1.081 -0.297
C -2.048 0.598 0.636
H -2.560 1.117 1.448
O 0.773 -0.436 -2.913
C 0.535 0.549 -1.886
H -0.191 0.261 3.339
C 0.133 -1.567 -0.965
H 0.112 2.966 0.052
H -0.961 -1.582 -0.966
C 0.391 2.423 0.956
O 0.687 -2.668 -3.078
H -0.108 -1.269 2.465

Frequencies (harmonic, cm-1): 26, 58, 95, 125, 150, 154, 167, 171, 185, 198, 210, 217, 243, 258, 300, 352, 438, 539, 586, 640, 678, 701, 704, 711, 750, 766, 791, 828, 862, 865, 868, 911, 949, 975, 1049, 1062, 1118, 1166, 1196, 1240, 1262, 1292, 1294, 1300, 1301, 1338, 1400, 1458, 1460, 1460, 1470, 1473, 1477, 1526, 1841, 2688, 3020, 3027, 3028, 3029, 3036, 3046, 3108, 3110, 3111, 3111, 3113, 3117, 3138
Zero-point energy: 5.414 eV
Entropy at 298.15 K (vibrations below 60 cm^-1 counted as 60): 497.3 J/(mol K)
Rotational constants (GHz): 1.214, 0.599, 0.468

**C[Si](C)(C)[C@@H]1COC(=O)[C@@H]1S(C)(=O)=O, C8H16O4SSi**

30
C[Si](C)(C)[C@@H]1COC(=O)[C@@H]1S(C)(=O)=O
H 1.911 -0.891 -1.549
O -2.691 -0.919 0.703
H 1.259 -2.168 2.448
C -1.319 0.792 -0.139
C 1.962 -1.392 -0.585
C 2.243 1.358 0.813
H -1.044 -2.040 0.207
H -1.642 1.322 -3.824
H 3.321 1.228 0.917
H 2.053 1.896 -0.115
O -3.752 0.753 -0.338
O -0.946 -0.845 -2.136
Si 1.391 -0.297 0.806
C -1.955 1.471 -2.793
C -0.497 -0.022 0.866
H 2.795 -1.323 2.564
H 1.368 -2.305 -0.648
H -1.304 1.866 0.035
S -0.797 0.551 -1.836
O 0.489 1.175 -1.975
H -1.299 -1.755 1.950
H -0.627 0.508 1.817
C -2.736 0.243 0.040
C 1.722 -1.180 2.424
C -1.322 -1.306 0.961
H -1.881 2.520 -2.521
H 1.351 -0.614 3.280
H 1.904 1.972 1.649
H -2.956 1.088 -2.623
H 2.998 -1.684 -0.400

Frequencies (harmonic, cm-1): 52, 66, 78, 108, 128, 141, 150, 156, 167, 174, 182, 190, 208, 217, 226, 242, 274, 310, 346, 364, 438, 492, 514, 568, 638, 646, 688, 696, 705, 709, 752, 767, 782, 793, 831, 870, 871, 883, 903, 970, 980, 988, 1036, 1053, 1099, 1165, 1200, 1209, 1237, 1247, 1283, 1289, 1294, 1300, 1332, 1360, 1368, 1412, 1453, 1455, 1460, 1462, 1465, 1468, 1475, 1482, 1525, 1827, 3002, 3024, 3029, 3032, 3065, 3083, 3105, 3105, 3107, 3108, 3116, 3134, 3149, 3150, 3168, 3190
Zero-point energy: 6.496 eV
Entropy at 298.15 K (vibrations below 60 cm^-1 counted as 60): 548.5 J/(mol K)
Rotational constants (GHz): 0.823, 0.479, 0.375

**C[Si](C)(C)[C@@H]1COC(=O)[C@H]1c1ccc(C#N)cc1, C14H17NO2Si**

35
C[Si](C)(C)[C@@H]1COC(=O)[C@H]1c1ccc(C#N)cc1
C 4.794 0.723 2.007
C -0.170 2.233 -0.797
C 3.522 0.192 1.608
C 2.389 0.448 2.378
H -2.781 -1.746 -0.845
C 2.192 -1.094 0.070
H -3.444 0.549 -2.407
H 4.309 -0.795 -0.129
H 2.474 1.042 3.277
H -1.961 -1.920 -2.411
C 1.047 -0.833 0.825
C -0.836 -0.746 -0.929
C -2.606 1.248 -2.373
C -2.622 1.139 0.687
H -3.138 2.100 0.702
H 0.448 2.161 -1.693
H 2.124 -1.711 -0.815
H -2.023 1.077 1.597
O -1.215 -3.082 -0.898
H -3.018 2.257 -2.399
C 1.162 -0.067 1.983
H -0.015 -0.740 -1.656
C -0.318 -2.840 0.086
H 0.284 0.129 2.584
H -3.383 0.358 0.732
H -1.017 -1.185 1.183
H 0.477 2.072 0.067
C -1.810 -1.845 -1.338
O 0.319 -3.705 0.609
H -0.558 3.251 -0.741
Si -1.562 0.996 -0.846
H -2.017 1.108 -3.281
C 3.423 -0.587 0.453
C -0.290 -1.341 0.379
N 5.819 1.155 2.331

Frequencies (harmonic, cm-1): 28, 35, 37, 66, 91, 102, 129, 133, 151, 164, 168, 178, 190, 191, 207, 222, 240, 274, 329, 341, 406, 406, 457, 511, 545, 553, 564, 601, 638, 656, 677, 701, 704, 711, 740, 754, 764, 773, 802, 844, 851, 859, 863, 868, 891, 927, 958, 974, 988, 1041, 1051, 1065, 1098, 1129, 1163, 1187, 1200, 1223, 1228, 1240, 1290, 1293, 1294, 1299, 1301, 1326, 1336, 1375, 1399, 1447, 1458, 1459, 1460, 1470, 1472, 1476, 1525, 1550, 1614, 1662, 1846, 2280, 3009, 3024, 3026, 3027, 3028, 3038, 3106, 3107, 3108, 3110, 3112, 3115, 3134, 3179, 3183, 3210, 3211
Zero-point energy: 7.578 eV
Entropy at 298.15 K (vibrations below 60 cm^-1 counted as 60): 594.2 J/(mol K)
Rotational constants (GHz): 0.571, 0.250, 0.197

**C[Si](C)(C)[C@@H]1COC(=O)[C@@H]1c1ccc(Cl)cc1, C13H17ClO2Si**

34
C[Si](C)(C)[C@@H]1COC(=O)[C@@H]1c1ccc(Cl)cc1
C 0.343 -1.467 -0.559
C 3.293 -1.079 -0.239
H -1.758 -0.237 2.130
O -0.872 -1.755 -2.575
H 1.507 -1.944 2.399
H 0.623 1.794 0.558
H 3.413 -0.865 -1.303
C 1.521 1.363 0.115
C 1.494 -0.868 2.219
C -1.845 0.491 1.334
H 0.576 -0.463 2.645
H 2.331 -0.432 2.766
C -1.789 -1.813 -1.576
C -2.182 1.802 1.648
O -2.907 -2.193 -1.754
C 0.388 -1.272 -2.074
H 0.586 -2.520 -0.369
C -1.165 -1.312 -0.276
C -2.305 2.730 0.624
H 1.173 -1.846 -2.558
H -1.495 -1.962 0.532
H 2.388 1.852 0.565
H 0.485 -0.223 -2.362
H -2.241 3.090 -1.487
C -1.780 1.045 -0.997
H -2.355 2.102 2.671
C -1.619 0.099 0.016
H 3.411 -2.154 -0.099
Cl -2.719 4.367 1.002
H 1.523 1.611 -0.947
H -1.656 0.761 -2.034
H 4.111 -0.583 0.287
C -2.118 2.360 -0.701
Si 1.642 -0.478 0.400

Frequencies (harmonic, cm-1): 42, 47, 62, 74, 107, 114, 134, 139, 157, 165, 184, 188, 204, 218, 223, 227, 278, 323, 342, 367, 391, 417, 494, 512, 560, 635, 638, 651, 679, 697, 702, 704, 731, 746, 758, 772, 793, 839, 845, 851, 863, 865, 887, 907, 960, 971, 985, 1029, 1036, 1060, 1079, 1122, 1127, 1177, 1204, 1216, 1230, 1239, 1266, 1289, 1290, 1292, 1299, 1312, 1332, 1356, 1401, 1442, 1456, 1459, 1461, 1469, 1472, 1476, 1530, 1533, 1619, 1646, 1845, 3002, 3025, 3026, 3030, 3047, 3102, 3103, 3107, 3108, 3110, 3121, 3122, 3129, 3177, 3181, 3210, 3212
Zero-point energy: 7.378 eV
Entropy at 298.15 K (vibrations below 60 cm^-1 counted as 60): 578.8 J/(mol K)
Rotational constants (GHz): 0.517, 0.275, 0.213

**Cc1ccc([C@@H]2C(=O)OC[C@@H]2C(C)C)cc1, C14H18O2**

34
Cc1ccc([C@@H]2C(=O)OC[C@@H]2C(C)C)cc1
C -0.968 -1.685 -0.526
H 2.900 3.913 1.474
C 0.492 -2.285 1.425
C -2.289 -1.113 -1.039
H -0.744 -0.544 1.262
H 2.546 -0.377 -0.506
C 2.377 1.667 0.110
O -0.318 -0.439 -3.770
C 2.099 4.087 0.758
C 1.889 0.478 -0.421
C -0.796 -1.601 0.986
H 1.318 4.663 1.251
H 0.911 -1.566 -1.653
H 0.471 -3.343 1.156
C 0.244 2.689 -0.224
H -1.266 1.472 -1.118
C -0.246 1.503 -0.757
H -0.407 3.551 -0.161
H -3.108 -1.827 -1.013
H -1.859 -2.191 2.777
C -1.991 -2.231 1.696
H 3.407 1.721 0.437
H 0.614 -2.217 2.506
O -2.065 -0.767 -2.413
C 0.058 -0.939 -1.403
H -2.581 -0.216 -0.490
C -0.736 -0.688 -2.679
H -0.930 -2.740 -0.816
H 2.504 4.700 -0.048
C 1.562 2.791 0.221
H -2.926 -1.722 1.458
H -2.097 -3.280 1.413
C 0.568 0.373 -0.852
H 1.368 -1.834 0.962

Frequencies (harmonic, cm-1): 21, 34, 52, 85, 92, 125, 147, 172, 213, 224, 242, 257, 313, 329, 353, 368, 411, 416, 455, 471, 507, 561, 647, 657, 688, 701, 743, 797, 816, 845, 854, 874, 908, 923, 932, 965, 975, 985, 994, 1010, 1040, 1044, 1065, 1075, 1094, 1135, 1154, 1182, 1193, 1210, 1214, 1224, 1240, 1246, 1264, 1276, 1313, 1330, 1346, 1360, 1367, 1390, 1408, 1417, 1418, 1424, 1448, 1493, 1497, 1501, 1502, 1512, 1518, 1533, 1556, 1621, 1665, 1848, 3013, 3027, 3029, 3036, 3040, 3049, 3099, 3105, 3105, 3107, 3113, 3126, 3128, 3131, 3167, 3170, 3183, 3187
Zero-point energy: 7.941 eV
Entropy at 298.15 K (vibrations below 60 cm^-1 counted as 60): 522.3 J/(mol K)
Rotational constants (GHz): 0.729, 0.395, 0.314

**Cc1ccc([C@@H]2C(=O)OC[C@@H]2C(N)=O)cc1, C12H13NO3**

29
Cc1ccc([C@@H]2C(=O)OC[C@@H]2C(N)=O)cc1
H -2.477 1.250 -1.129
H 0.413 -2.504 0.131
C -0.604 -2.636 -2.454
N -2.309 0.283 -0.911
C 1.371 -1.828 -1.604
O -1.204 0.053 -2.874
C 0.518 -0.393 0.329
H 1.269 0.841 -1.262
C -1.495 -0.382 -1.778
O 2.531 -1.545 -1.566
C 1.063 1.947 0.560
C 0.699 1.935 1.907
H -0.774 -3.687 -2.223
H -0.035 0.697 3.498
H -0.185 -1.339 2.123
C 0.978 0.802 -0.222
H 1.422 2.866 0.115
H -1.777 -2.198 -0.672
C 0.831 3.169 2.753
C 0.245 0.736 2.453
H -2.272 0.046 0.065
H 0.102 3.173 3.560
H -1.108 -2.363 -3.375
C 0.159 -0.414 1.675
H 0.691 4.069 2.158
O 0.801 -2.441 -2.661
H 1.824 3.222 3.202
C -1.005 -1.737 -1.286
C 0.328 -1.622 -0.511

Frequencies (harmonic, cm-1): 34, 43, 44, 53, 69, 127, 148, 163, 226, 258, 283, 339, 361, 406, 414, 442, 469, 515, 529, 566, 594, 606, 650, 696, 729, 754, 767, 791, 816, 835, 854, 883, 927, 962, 986, 988, 1012, 1019, 1041, 1065, 1088, 1095, 1134, 1134, 1193, 1207, 1211, 1222, 1245, 1259, 1288, 1301, 1314, 1340, 1363, 1412, 1418, 1430, 1447, 1497, 1502, 1512, 1558, 1622, 1638, 1666, 1773, 1848, 3035, 3040, 3067, 3091, 3108, 3129, 3155, 3159, 3176, 3180, 3198, 3576, 3701
Zero-point energy: 6.373 eV
Entropy at 298.15 K (vibrations below 60 cm^-1 counted as 60): 509.8 J/(mol K)
Rotational constants (GHz): 0.982, 0.379, 0.331